Conformers (computed, gas phase, atoms numbered as in the SMILES, hydrogens last, machine-learned potential, ±0.004 eV):

NCc1c[nH]c2cc(-c3ccccc3)ccc12

| conformer | shape | ΔE (eV) |
| --- | --- | --- |
| 1 | H18-N1-C2-C3 59°; N1-C2-C3-C4 107°; C7-C8-C9-C10 141° | 0.000 |
| 2 | H18-N1-C2-C3 -60°; N1-C2-C3-C4 125°; C7-C8-C9-C10 -40° | 0.004 |
| 3 | H18-N1-C2-C3 59°; N1-C2-C3-C4 -124°; C7-C8-C9-C10 -39° | 0.004 |
| 4 | H18-N1-C2-C3 57°; N1-C2-C3-C4 2°; C7-C8-C9-C10 -141° | 0.025 |

C=CCC/N=C(/CCC(=O)O)OC

| conformer | shape | ΔE (eV) |
| --- | --- | --- |
| 1 | C1-C2-C3-C4 0°; C2-C3-C4-N5 -179°; C3-C4-N5-C6 -176°; N5-C6-C7-C8 11°; C6-C7-C8-C9 -79°; hydrogen bond O11-H···N5 1.75 Å | 0.000 |
| 2 | C1-C2-C3-C4 123°; C2-C3-C4-N5 -57°; C3-C4-N5-C6 -84°; N5-C6-C7-C8 -14°; C6-C7-C8-C9 80°; hydrogen bond O11-H···N5 1.74 Å | 0.001 |
| 3 | C1-C2-C3-C4 1°; C2-C3-C4-N5 -70°; C3-C4-N5-C6 172°; N5-C6-C7-C8 5°; C6-C7-C8-C9 64° | 0.006 |
| 4 | C1-C2-C3-C4 120°; C2-C3-C4-N5 174°; C3-C4-N5-C6 90°; N5-C6-C7-C8 9°; C6-C7-C8-C9 67° | 0.026 |
| 5 | C1-C2-C3-C4 115°; C2-C3-C4-N5 174°; C3-C4-N5-C6 85°; N5-C6-C7-C8 -7°; C6-C7-C8-C9 -69° | 0.029 |

C=CCC/N=C(\CCC(=O)O)OC

| conformer | shape | ΔE (eV) |
| --- | --- | --- |
| 1 | C1-C2-C3-C4 113°; C2-C3-C4-N5 179°; C3-C4-N5-C6 -94°; N5-C6-C7-C8 150°; C6-C7-C8-C9 -63° | 0.000 |
| 2 | C1-C2-C3-C4 117°; C2-C3-C4-N5 178°; C3-C4-N5-C6 174°; N5-C6-C7-C8 172°; C6-C7-C8-C9 -65° | 0.011 |
| 3 | C1-C2-C3-C4 -122°; C2-C3-C4-N5 -63°; C3-C4-N5-C6 -175°; N5-C6-C7-C8 96°; C6-C7-C8-C9 179° | 0.031 |
| 4 | C1-C2-C3-C4 0°; C2-C3-C4-N5 -176°; C3-C4-N5-C6 -96°; N5-C6-C7-C8 -94°; C6-C7-C8-C9 -180° | 0.043 |
| 5 | C1-C2-C3-C4 -117°; C2-C3-C4-N5 -178°; C3-C4-N5-C6 178°; N5-C6-C7-C8 171°; C6-C7-C8-C9 -60° | 0.060 |